Calculated bond dissociation enthalpies (gas phase, 298.15 K, ±0.02 eV):

CC(C)CSCF

| bond | radicals formed | bond dissociation enthalpy (eV) |
| --- | --- | --- |
| C-F | [CH2]SCC(C)C + fluorine atom, [F] | 4.538 |
| C-H | [CH2]C(C)CSCF + hydrogen atom, [H] | 4.424 |
| C-H | C[C](C)CSCF + hydrogen atom, [H] | 4.154 |
| C-H | CC(C)CS[CH]F + hydrogen atom, [H] | 4.145 |
| C-H | CC(C)[CH]SCF + hydrogen atom, [H] | 4.108 |
| C-C | methyl radical, [CH3] + C[CH]CSCF | 3.792 |
| C-C | isopropyl radical, C[CH]C + [CH2]SCF | 3.579 |
| C-S | CC(C)C[S] + [CH2]F | 3.262 |
| C-S | [CH2]C(C)C + FC[S] | 3.239 |

CC(C)CSCN

| bond | radicals formed | bond dissociation enthalpy (eV) |
| --- | --- | --- |
| C-H | [CH2]C(C)CSCN + hydrogen atom, [H] | 4.416 |
| N-H | CC(C)CSC[NH] + hydrogen atom, [H] | 4.355 |
| C-H | C[C](C)CSCN + hydrogen atom, [H] | 4.127 |
| C-H | CC(C)[CH]SCN + hydrogen atom, [H] | 4.031 |
| C-H | CC(C)CS[CH]N + hydrogen atom, [H] | 3.877 |
| C-C | methyl radical, [CH3] + C[CH]CSCN | 3.773 |
| C-C | isopropyl radical, C[CH]C + [CH2]SCN | 3.478 |
| C-N | [CH2]SCC(C)C + amino radical, [NH2] | 3.434 |
| C-S | [CH2]C(C)C + NC[S] | 3.208 |
| C-S | CC(C)C[S] + [CH2]N | 2.927 |

CC(C)CSCN(C)C

| bond | radicals formed | bond dissociation enthalpy (eV) |
| --- | --- | --- |
| C-H | [CH2]C(C)CSCN(C)C + hydrogen atom, [H] | 4.418 |
| C-H | C[C](C)CSCN(C)C + hydrogen atom, [H] | 4.114 |
| C-H | CC(C)[CH]SCN(C)C + hydrogen atom, [H] | 4.045 |
| C-H | [CH2]N(C)CSCC(C)C + hydrogen atom, [H] | 4.040 |
| C-H | CC(C)CS[CH]N(C)C + hydrogen atom, [H] | 3.851 |
| C-C | methyl radical, [CH3] + C[CH]CSCN(C)C | 3.770 |
| C-C | isopropyl radical, C[CH]C + [CH2]SCN(C)C | 3.479 |
| C-N | C[N]CSCC(C)C + methyl radical, [CH3] | 3.427 |
| C-S | [CH2]C(C)C + CN(C)C[S] | 3.165 |
| C-N | [CH2]SCC(C)C + C[N]C | 3.153 |
| C-S | CC(C)C[S] + [CH2]N(C)C | 2.869 |

CC(C)CSCO

| bond | radicals formed | bond dissociation enthalpy (eV) |
| --- | --- | --- |
| O-H | CC(C)CSC[O] + hydrogen atom, [H] | 4.515 |
| C-H | [CH2]C(C)CSCO + hydrogen atom, [H] | 4.438 |
| C-H | C[C](C)CSCO + hydrogen atom, [H] | 4.135 |
| C-H | CC(C)[CH]SCO + hydrogen atom, [H] | 4.093 |
| C-H | CC(C)CS[CH]O + hydrogen atom, [H] | 4.017 |
| C-O | [CH2]SCC(C)C + hydroxyl radical, [OH] | 3.815 |
| C-C | methyl radical, [CH3] + C[CH]CSCO | 3.778 |
| C-C | isopropyl radical, C[CH]C + [CH2]SCO | 3.551 |
| C-S | [CH2]C(C)C + OC[S] | 3.248 |
| C-S | CC(C)C[S] + [CH2]O | 3.122 |

CC(C)CSCS(C)(=O)=O

| bond | radicals formed | bond dissociation enthalpy (eV) |
| --- | --- | --- |
| C-H | [CH2]S(=O)(=O)CSCC(C)C + hydrogen atom, [H] | 4.538 |
| C-H | [CH2]C(C)CSCS(C)(=O)=O + hydrogen atom, [H] | 4.402 |
| C-H | CC(C)[CH]SCS(C)(=O)=O + hydrogen atom, [H] | 4.097 |
| C-H | C[C](C)CSCS(C)(=O)=O + hydrogen atom, [H] | 4.076 |
| C-H | CC(C)CS[CH]S(C)(=O)=O + hydrogen atom, [H] | 3.987 |
| C-C | methyl radical, [CH3] + C[CH]CSCS(C)(=O)=O | 3.790 |
| C-C | isopropyl radical, C[CH]C + [CH2]SCS(C)(=O)=O | 3.578 |
| C-S | [CH2]C(C)C + CS(=O)(=O)C[S] | 3.328 |
| C-S | CC(C)C[S] + [CH2]S(C)(=O)=O | 3.312 |
| C-S | CC(C)CSC[S](=O)=O + methyl radical, [CH3] | 3.129 |
| C-S | [CH2]SCC(C)C + C[S](=O)=O | 2.783 |

CC(C)CSC[N+](=O)[O-]

| bond | radicals formed | bond dissociation enthalpy (eV) |
| --- | --- | --- |
| C-H | [CH2]C(C)CSC[N+](=O)[O-] + hydrogen atom, [H] | 4.424 |
| C-H | C[C](C)CSC[N+](=O)[O-] + hydrogen atom, [H] | 4.166 |
| C-H | CC(C)[CH]SC[N+](=O)[O-] + hydrogen atom, [H] | 4.132 |
| C-H | CC(C)CS[CH][N+](=O)[O-] + hydrogen atom, [H] | 3.875 |
| C-C | methyl radical, [CH3] + C[CH]CSC[N+](=O)[O-] | 3.764 |
| C-C | isopropyl radical, C[CH]C + [CH2]SC[N+](=O)[O-] | 3.603 |
| C-S | [CH2]C(C)C + O=[N+]([O-])C[S] | 3.328 |
| C-S | CC(C)C[S] + [CH2][N+](=O)[O-] | 3.139 |
| C-N | [CH2]SCC(C)C + O=[N+][O-] | 2.256 |

CC(C)CSCc1ccc(Cl)cc1

| bond | radicals formed | bond dissociation enthalpy (eV) |
| --- | --- | --- |
| C-H | CC(C)CSCc1c[c]c(Cl)cc1 + hydrogen atom, [H] | 4.958 |
| C-H | CC(C)CSCc1[c]cc(Cl)cc1 + hydrogen atom, [H] | 4.895 |
| C-H | [CH2]C(C)CSCc1ccc(Cl)cc1 + hydrogen atom, [H] | 4.414 |
| C-Cl | CC(C)CSCc1cc[c]cc1 + chlorine atom, [Cl] | 4.212 |
| C-C | [CH2]SCC(C)C + Clc1cc[c]cc1 | 4.201 |
| C-H | C[C](C)CSCc1ccc(Cl)cc1 + hydrogen atom, [H] | 4.181 |
| C-H | CC(C)[CH]SCc1ccc(Cl)cc1 + hydrogen atom, [H] | 4.087 |
| C-C | methyl radical, [CH3] + C[CH]CSCc1ccc(Cl)cc1 | 3.786 |
| C-H | CC(C)CS[CH]c1ccc(Cl)cc1 + hydrogen atom, [H] | 3.620 |
| C-C | isopropyl radical, C[CH]C + [CH2]SCc1ccc(Cl)cc1 | 3.551 |
| C-S | [CH2]C(C)C + [S]Cc1ccc(Cl)cc1 | 3.309 |
| C-S | CC(C)C[S] + [CH2]c1ccc(Cl)cc1 | 2.698 |

CCCSCC(C)(C)C

| bond | radicals formed | bond dissociation enthalpy (eV) |
| --- | --- | --- |
| C-H | [CH2]C(C)(C)CSCCC + hydrogen atom, [H] | 4.434 |
| C-H | [CH2]CCSCC(C)(C)C + hydrogen atom, [H] | 4.401 |
| C-H | C[CH]CSCC(C)(C)C + hydrogen atom, [H] | 4.218 |
| C-H | CCCS[CH]C(C)(C)C + hydrogen atom, [H] | 4.020 |
| C-H | CC[CH]SCC(C)(C)C + hydrogen atom, [H] | 4.010 |
| C-C | methyl radical, [CH3] + [CH2]CSCC(C)(C)C | 3.843 |
| C-C | CCCSC[C](C)C + methyl radical, [CH3] | 3.702 |
| C-C | ethyl radical, [CH2]C + [CH2]SCC(C)(C)C | 3.511 |
| C-C | [CH2]SCCC + tert-butyl radical, C[C](C)C | 3.415 |
| C-S | CCC[S] + [CH2]C(C)(C)C | 3.190 |
| C-S | [CH2]CC + CC(C)(C)C[S] | 3.137 |